**Reaction thermochemistry (computed, gas phase, 298.15 K, from a machine-learned potential, ±0.4 kcal/mol)**

reaction	type	reaction enthalpy (kcal/mol)	Gibbs energy of reaction (kcal/mol)	log10 K
NC(O)S + ClCl (chlorine) -> NC(O)(S)Cl + Cl (hydrogen chloride)	chlorination of a saturated carbon	-32.6	-32.0	23.4
O=CC(O)S + C (methane) -> C=O (formaldehyde) + CC(O)S	exchange of groups with methane	9.1	7.8	-5.7
O=CC(O)S + O (water) -> OC(O)C(O)S	hydration of the carbonyl group	-9.4	2.3	-1.7
OC(F)S + ClCl (chlorine) -> OC(F)(S)Cl + Cl (hydrogen chloride)	chlorination of a saturated carbon	-27.4	-27.0	19.8
OC(F)S -> O=C(F)S + [H][H] (hydrogen)	loss of hydrogen from the alcohol	6.0	-2.5	1.8
OC(O)S -> O=C(O)S + [H][H] (hydrogen)	loss of hydrogen from the alcohol	-0.7	-8.9	6.5
OC(O)S + ClCl (chlorine) -> OC(O)(S)Cl + Cl (hydrogen chloride)	chlorination of a saturated carbon	-29.0	-28.3	20.7